**Deprotonation enthalpies (computed, isolated molecules, 298.15 K, ±0.02 eV)**

**Cc1cscc1C(=O)O**

ion formed         atom  deprotonation enthalpy (eV)
Cc1cscc1C(=O)[O-]  O     14.745

**Cc1cscc1CO**

ion formed     atom  deprotonation enthalpy (eV)
Cc1cscc1C[O-]  O     16.041

**Cc1cscc1N**

ion formed     atom  deprotonation enthalpy (eV)
Cc1cscc1[NH-]  N     15.990

**Cc1cscc1O**

ion formed    atom  deprotonation enthalpy (eV)
Cc1cscc1[O-]  O     15.157